Conformers (calculated, isolated molecules, atoms numbered as in the SMILES, hydrogens last, machine-learned potential, ±0.1 kcal/mol)

**O=C(Cc1ncn[nH]1)[C@H]1NN[C@@H]2NCC[C@H]21**

| conformer | shape | relative energy (kcal/mol) |
| --- | --- | --- |
| 1 | O1-C2-C3-C4 -41°; C2-C3-C4-N5 -142°; O1-C2-C9-N10 -12°; hydrogen bond N8-H···O1 2.25 Å; hydrogen bond N10-H···O1 2.25 Å | 0.00 |
| 2 | O1-C2-C3-C4 6°; C2-C3-C4-N5 174°; O1-C2-C9-N10 -179°; hydrogen bond N8-H···O1 2.09 Å | 0.28 |
| 3 | O1-C2-C3-C4 59°; C2-C3-C4-N5 131°; O1-C2-C9-N10 170° | 0.64 |
| 4 | O1-C2-C3-C4 47°; C2-C3-C4-N5 144°; O1-C2-C9-N10 -9°; hydrogen bond N8-H···O1 2.25 Å; hydrogen bond N10-H···O1 2.21 Å | 1.35 |

**O=C(Cc1ncn[nH]1)[C@H]1NN[C@@H]2NCC[C@@H]21**

| conformer | shape | relative energy (kcal/mol) |
| --- | --- | --- |
| 1 | O1-C2-C3-C4 -10°; C2-C3-C4-N5 -169°; O1-C2-C9-N10 -153°; hydrogen bond N8-H···O1 2.10 Å | 0.00 |
| 2 | O1-C2-C3-C4 -5°; C2-C3-C4-N5 -173°; O1-C2-C9-N10 -162°; hydrogen bond N8-H···O1 2.08 Å | 1.06 |
| 3 | O1-C2-C3-C4 -23°; C2-C3-C4-N5 -158°; O1-C2-C9-N10 -21°; hydrogen bond N8-H···O1 2.15 Å | 1.53 |

**O=C(Cc1ncon1)c1cnccn1**

| conformer | shape | relative energy (kcal/mol) |
| --- | --- | --- |
| 1 | O1-C2-C3-C4 7°; C2-C3-C4-N5 74°; O1-C2-C9-C10 0° | 0.00 |
| 2 | O1-C2-C3-C4 -114°; C2-C3-C4-N5 -166°; O1-C2-C9-C10 9° | 0.55 |
| 3 | O1-C2-C3-C4 122°; C2-C3-C4-N5 -32°; O1-C2-C9-C10 -10° | 0.62 |
| 4 | O1-C2-C3-C4 -128°; C2-C3-C4-N5 51°; O1-C2-C9-C10 -157° | 5.36 |

**O=C(Cc1nn[nH]c1C(=O)c1nnn[nH]1)c1ccccc1**

| conformer | shape | relative energy (kcal/mol) |
| --- | --- | --- |
| 1 | O1-C2-C3-C4 -2°; C2-C3-C4-N5 -113°; N7-C8-C9-O10 -176°; C8-C9-C11-N12 -5°; O1-C2-C16-C17 0°; hydrogen bond N7-H···N12 2.17 Å | 0.00 |
| 2 | O1-C2-C3-C4 10°; C2-C3-C4-N5 125°; N7-C8-C9-O10 -14°; C8-C9-C11-N12 -19°; O1-C2-C16-C17 174° | 0.94 |
| 3 | O1-C2-C3-C4 -142°; C2-C3-C4-N5 -129°; N7-C8-C9-O10 180°; C8-C9-C11-N12 0°; O1-C2-C16-C17 -154°; hydrogen bond N7-H···N12 2.15 Å | 1.30 |